Binding of pairs of molecules, calculated (isolated molecules, best geometry found, against the relaxed molecules far apart, from a machine-learned potential, ±0.4 kJ/mol)

| pair | binding energy (kJ/mol) | closest contact |
| --- | --- | --- |
| c1ccc2[nH]ccc2c1 with CC(C)(C)C | 17.7 | N···H 2.74 Å |
| O=NCCCO with FC(F)F | 11.3 | O···H 2.24 Å |
| C=C[C@@H](O)C=O with C=O | 20.5 | H···O 2.47 Å |
| CC(C)CC#N with CO | 23.3 | N···H 2.17 Å |
| C=CCl with CNC(C)=O | 20.2 | H···O 2.22 Å |
| [SiH3]c1cccs1 with C#N | 16.9 | C···H 2.56 Å |
| C with CC#N | 4.5 | H···H 2.72 Å |
| C=NCF with CC(C)=O | 18.5 | H···O 2.34 Å |